Computed positions (Å), a relaxed molecule. Atoms in no particular order

atom,x (Å),y (Å),z (Å)
C1,2.565,0.318,0.089
F2,4.922,-0.788,0.979
B3,-3.486,1.279,-0.798
H4,1.380,1.635,-1.117
H5,3.470,0.894,-0.024
C6,0.217,-0.010,-0.386
C7,3.820,-1.282,1.550
C8,-2.235,0.620,-0.092
H9,1.425,-2.514,1.563
F10,3.942,-2.615,1.571
H11,-4.067,2.715,-1.961
C12,1.387,0.730,-0.524
F13,3.828,-0.876,2.829
Br14,-1.549,-0.765,-2.481
H15,-0.656,-1.781,0.463
H16,-1.919,1.272,0.730
C17,0.240,-1.183,0.371
C18,-1.046,0.476,-1.030
H19,-2.473,-0.348,0.353
C20,2.571,-0.848,0.842
H21,-4.846,0.043,-0.137
O22,-4.769,0.843,-0.656
H23,-0.865,1.411,-1.552
O24,-3.260,2.379,-1.566
C25,1.409,-1.602,0.984

Bonds of each atom but hydrogen, with their lengths:
C1: H5 1.079, C12 1.390, C20 1.388
F2: C7 1.336
B3: C8 1.580, O22 1.362, O24 1.360
C6: C12 1.391, C17 1.396, C18 1.499
C7: F2 1.336, F10 1.339, F13 1.342, C20 1.500
C8: B3 1.580, H16 1.096, C18 1.521, H19 1.092
F10: C7 1.339
C12: C1 1.390, H4 1.082, C6 1.391
F13: C7 1.342
Br14: C18 1.974
C17: C6 1.396, H15 1.081, C25 1.385
C18: C6 1.499, C8 1.521, Br14 1.974, H23 1.086
C20: C1 1.388, C7 1.500, C25 1.392
O22: B3 1.362, H21 0.957
O24: B3 1.360, H11 0.959
C25: H9 1.080, C17 1.385, C20 1.392

Aromatic bonds: C1:C12, C1:C20, C6:C12, C6:C17, C17:C25, C20:C25

SMILES: OB(O)C[C@H](Br)c1ccc(C(F)(F)F)cc1

Atoms in the order of the SMILES: O24, B3, O22, C8, C18, Br14, C6, C12, C1, C20, C7, F10, F2, F13, C25, C17